**Geometry of C=CCC#CCC=O, C7H8O (calculated, isolated molecules, Å, at the energy minimum)**

16
C7H8O
C 0.258 1.122 -2.017
C 1.467 0.578 -1.896
C 1.920 -0.291 -0.752
C 0.890 -0.509 0.259
C 0.004 -0.653 1.063
C -1.102 -0.787 1.998
C -2.349 -0.038 1.581
O -2.458 0.621 0.581
H -0.511 0.970 -1.271
H 0.019 1.735 -2.874
H 2.216 0.750 -2.661
H 2.253 -1.256 -1.142
H 2.797 0.161 -0.282
H -1.386 -1.835 2.132
H -0.828 -0.426 2.994
H -3.191 -0.141 2.287

Rotational constants (GHz): 3.717, 1.163, 0.896